Bond lengths and angles, computed (gas phase, atoms numbered as in the SMILES, hydrogens last):

**c1ccc(C[C@@H]2N[C@@H]3CC[C@H]3CS2)cc1**

bond: length (Å)
C1:C2: 1.390
C2:C3: 1.391
C3:C4: 1.396
C4-C5: 1.505
C5-C6: 1.530
C6-N7: 1.449
N7-C8: 1.443
C8-C9: 1.534
C9-C10: 1.560
C10-C11: 1.547
C11-C12: 1.505
C12-S13: 1.831
C4:C14: 1.396
C14:C15: 1.390
C15:C1: 1.391
S13-C6: 1.863
C11-C8: 1.527
C1-H16: 1.081
C2-H17: 1.081
C3-H18: 1.082
C5-H19: 1.091
C5-H20: 1.091
C6-H21: 1.091
N7-H22: 1.016
C8-H23: 1.096
C9-H24: 1.087
C9-H25: 1.090
C10-H26: 1.086
C10-H27: 1.090
C11-H28: 1.094
C12-H29: 1.091
C12-H30: 1.089
C14-H31: 1.082
C15-H32: 1.081

angle: value (degrees)
C2-C1-C15: 119.6
C1-C2-C3: 120.1
C2-C3-C4: 120.8
C3-C4-C5: 120.3
C3-C4-C14: 118.6
C5-C4-C14: 121.1
C4-C5-C6: 114.2
C5-C6-N7: 111.6
C5-C6-S13: 107.4
N7-C6-S13: 116.3
C6-N7-C8: 108.1
N7-C8-C9: 126.6
N7-C8-C11: 117.9
C9-C8-C11: 88.4

**c1ccc(C[C@@H]2N[C@H]3CC[C@H]3CS2)cc1**

bond: length (Å)
C1:C2: 1.390
C2:C3: 1.391
C3:C4: 1.395
C4-C5: 1.503
C5-C6: 1.529
C6-N7: 1.445
N7-C8: 1.451
C8-C9: 1.541
C9-C10: 1.549
C10-C11: 1.550
C11-C12: 1.516
C12-S13: 1.809
C4:C14: 1.394
C14:C15: 1.390
C15:C1: 1.391
S13-C6: 1.860
C11-C8: 1.559
C1-H16: 1.081
C2-H17: 1.081
C3-H18: 1.083
C5-H19: 1.092
C5-H20: 1.091
C6-H21: 1.090
N7-H22: 1.011
C8-H23: 1.089
C9-H24: 1.089
C9-H25: 1.088
C10-H26: 1.087
C10-H27: 1.090
C11-H28: 1.090
C12-H29: 1.092
C12-H30: 1.089
C14-H31: 1.082
C15-H32: 1.081

angle: value (degrees)
C2-C1-C15: 119.6
C1-C2-C3: 120.0
C2-C3-C4: 120.9
C3-C4-C5: 120.2
C3-C4-C14: 118.6
C5-C4-C14: 121.1
C4-C5-C6: 112.0
C5-C6-N7: 112.0
C5-C6-S13: 107.0
N7-C6-S13: 114.2
C6-N7-C8: 115.3
N7-C8-C9: 112.6
N7-C8-C11: 114.0
C9-C8-C11: 89.4

**CC[C@@H](F)c1ncccc1OC(F)(F)F**

bond: length (Å)
C1-C2: 1.523
C2-C3: 1.509
C3-F4: 1.398
C3-C5: 1.510
C5:N6: 1.336
N6:C7: 1.331
C7:C8: 1.390
C8:C9: 1.386
C9:C10: 1.385
C10-O11: 1.397
O11-C12: 1.350
C12-F13: 1.317
C12-F14: 1.334
C12-F15: 1.334
C10:C5: 1.392
C1-H16: 1.090
C1-H17: 1.088
C1-H18: 1.089
C2-H19: 1.088
C2-H20: 1.090
C3-H21: 1.089
C7-H22: 1.082
C8-H23: 1.080
C9-H24: 1.080

angle: value (degrees)
C1-C2-C3: 111.9
C2-C3-F4: 108.9
C2-C3-C5: 113.8
F4-C3-C5: 106.6
C3-C5-N6: 117.0
C3-C5-C10: 122.0
N6-C5-C10: 120.9
C5-N6-C7: 118.7
N6-C7-C8: 123.5
C7-C8-C9: 118.4
C8-C9-C10: 117.7
C9-C10-O11: 119.7
C9-C10-C5: 120.8
O11-C10-C5: 119.4

**C=CC/C=C/CCF**

bond: length (Å)
C1=C2: 1.332
C2-C3: 1.501
C3-C4: 1.501
C4=C5: 1.333
C5-C6: 1.497
C6-C7: 1.513
C7-F8: 1.391
C1-H9: 1.080
C1-H10: 1.082
C2-H11: 1.085
C3-H12: 1.092
C3-H13: 1.092
C4-H14: 1.086
C5-H15: 1.085
C6-H16: 1.092
C6-H17: 1.092
C7-H18: 1.089
C7-H19: 1.089

angle: value (degrees)
C1-C2-C3: 124.3
C2-C3-C4: 111.5
C3-C4-C5: 124.6
C4-C5-C6: 124.1
C5-C6-C7: 112.5
C6-C7-F8: 109.7